# Computed reaction enthalpies from bond strengths (gas phase, 298.15 K, bond dissociation enthalpies in kJ/mol, from a machine-learned potential, ±2 kJ/mol)

O=C(O)N1CC([N+](=O)[O-])CC1=O + chlorine (ClCl) → O=C(O)Cl + O=C1CC([N+](=O)[O-])CN1Cl: ΔH 70 kJ/mol
  broken: C-N in O=C(O)N1CC([N+](=O)[O-])CC1=O 442, Cl-Cl in chlorine (ClCl) 242
  formed: C-Cl in O=C(O)Cl 352, N-Cl in O=C1CC([N+](=O)[O-])CN1Cl 262